Relaxed molecules, computed positions (Å). Atoms in the order of the SMILES, hydrogens last

atom x y z
C1 -0.840 3.261 -3.037
C2 -0.317 2.658 -1.760
O3 0.274 3.321 -0.932
C4 -0.569 1.200 -1.593
C5 -0.413 0.495 -0.458
C6 -0.024 1.037 0.848
N7 0.306 0.331 1.864
C8 0.441 -1.060 1.751
C9 1.454 -1.642 0.992
C10 1.566 -3.027 0.984
N11 0.758 -3.849 1.657
C12 -0.201 -3.272 2.388
C13 -0.394 -1.902 2.482
H14 -0.378 2.766 -3.892
H15 -0.619 4.322 -3.061
H16 -1.915 3.100 -3.115
H17 -0.921 0.678 -2.474
H18 -0.622 -0.567 -0.488
H19 -0.049 2.111 0.975
H20 2.142 -1.026 0.431
H21 2.345 -3.500 0.399
H22 -0.849 -3.946 2.935
H23 -1.176 -1.489 3.104

Bonds of each atom but hydrogen, with their lengths:
C1: C2 1.506, H14 1.091, H15 1.084, H16 1.090
C2: C1 1.506, O3 1.214, C4 1.489
O3: C2 1.214
C4: C2 1.489, C5 1.345, H17 1.083
C5: C4 1.345, C6 1.467, H18 1.083
C6: C5 1.467, N7 1.280, H19 1.082
N7: C6 1.280, C8 1.402
C8: N7 1.402, C9 1.393, C13 1.393
C9: C8 1.393, C10 1.390, H20 1.081
C10: C9 1.390, N11 1.335, H21 1.083
N11: C10 1.335, C12 1.337
C12: N11 1.337, C13 1.387, H22 1.083
C13: C8 1.393, C12 1.387, H23 1.081

Double bonds: C2=O3, C4=C5, C6=N7
Aromatic bonds: C8:C9, C8:C13, C9:C10, C10:N11, N11:C12, C12:C13

SMILES: CC(=O)/C=C\C=N/c1ccncc1


atom x y z
C1 -1.077 -0.582 -1.821
S2 -0.764 -0.998 -0.114
O3 -1.978 -0.587 0.663
C4 0.403 0.373 0.221
N5 1.618 0.201 -0.540
F6 2.162 -1.040 -0.085
C7 0.653 0.590 1.727
O8 1.725 0.988 2.088
O9 -0.367 0.395 2.545
H10 -1.491 0.423 -1.869
H11 -1.798 -1.306 -2.190
H12 -0.141 -0.657 -2.370
H13 -0.091 1.272 -0.159
H14 2.292 0.855 -0.138
H15 -1.147 0.069 2.041

Bonds of each atom but hydrogen, with their lengths:
C1: S2 1.785, H10 1.088, H11 1.086, H12 1.088
S2: C1 1.785, O3 1.499, C4 1.831
O3: S2 1.499
C4: S2 1.831, N5 1.444, C7 1.542, H13 1.094
N5: C4 1.444, F6 1.429, H14 1.022
F6: N5 1.429
C7: C4 1.542, O8 1.199, O9 1.322
O8: C7 1.199
O9: C7 1.322, H15 0.984

Double bonds: S2=O3, C7=O8

SMILES: C[S@](=O)[C@H](NF)C(=O)O


atom x y z
C1 0.800 -0.273 1.300
C2 0.375 0.639 0.157
N3 -0.548 1.728 0.557
O4 -1.011 1.610 1.667
B5 -0.330 -0.184 -1.006
O6 0.442 -0.563 -2.061
O7 -1.642 -0.497 -0.837
H8 1.239 0.306 2.112
H9 -0.051 -0.816 1.704
H10 1.538 -0.990 0.944
H11 1.228 1.162 -0.281
H12 0.003 -1.105 -2.719
H13 -2.045 -1.015 -1.535

Bonds of each atom but hydrogen, with their lengths:
C1: C2 1.523, H8 1.090, H9 1.087, H10 1.089
C2: C1 1.523, N3 1.483, B5 1.590, H11 1.092
N3: C2 1.483, O4 1.208
O4: N3 1.208
B5: C2 1.590, O6 1.361, O7 1.359
O6: B5 1.361, H12 0.959
O7: B5 1.359, H13 0.958

Double bond: N3=O4

SMILES: C[C@H](N=O)B(O)O